## Calculated isomers (gas phase, 298.15 K)

### C8H16N2O4S (±0.7 kcal/mol)

isomer: relative enthalpy (kcal/mol)
- NS(=O)(=O)[C@]1(/C=N/O)CCCCCCO1: 77.6
- NS(=O)(=O)[C@]12CCCN[C@H]1OC[C@@H]2CO: 36.8
- O=S(=O)(N[C@H]1CCOCO1)[C@@H]1CCCN1: 44.8
- CO[C@H]1C[C@@H](NC(C)=O)C[C@@H]1S(N)(=O)=O: 21.9
- CC(=O)NC[C@H](CCC(N)=O)S(C)(=O)=O: 0.0
- CS(=O)(=O)[C@H]1C[C@H](CN)CCN1C(=O)O: 11.9
- CS(=O)(=O)[C@H]1C[C@H](C(=O)O)CC[C@H]1NN: 34.5
- COC(=O)[C@H]1CCCC[C@H](S(N)(=O)=O)N1: 26.3

### C13H18FN5 (±0.3 kcal/mol)

- C=Cc1ncnc(/C=N/[C@H]2CCNC[C@@H]2CN)c1F: 0.3
- C=Cc1ncnc(/C=N\[C@H]2CCNC[C@@H]2CN)c1F: 4.2
- C=Cc1ncnc(/C=N\[C@H]2CCNC[C@H]2CN)c1F: 4.1
- C=Cc1ncnc(/C=N/[C@H]2CCNC[C@H]2CN)c1F: 0.0

### C7H13NO (±0.19 kcal/mol)

- CO/C=C/C=C/N(C)C: 0.0
- CO/C=C\C=C\N(C)C: 0.5
- CO/C=C\C=C/N(C)C: 4.9
- CO/C=C/C=C\N(C)C: 3.2

### C10H12O (±0.2 kcal/mol)

- CC[C@H]1O[C@H]1c1ccccc1: 0.6
- CC[C@H]1O[C@@H]1c1ccccc1: 0.0

### C11H16 (±0.2 kcal/mol)

- C#C[C@H]1CC[C@@H]2CCCC[C@H]21: 0.7
- C#C[C@H]1CC[C@H]2CCCC[C@@H]21: 0.0
- C#C[C@H]1CC[C@@H]2CCCC[C@@H]21: 0.9
- C#C[C@H]1CC[C@H]2CCCC[C@H]21: 1.1

### C11H12F2 (±0.2 kcal/mol)

- FC[C@H]1CC[C@@H]1c1ccc(F)cc1: 0.0
- FC[C@H]1CC[C@H]1c1ccc(F)cc1: 1.9

### C16H29BrN6 (±0.3 kcal/mol)

- CN[C@]12CCC[C@H]1[C@H](C(C)(C)C)CN[C@@H]2NCn1nncc1Br: 4.5
- CN[C@]12CCC[C@H]1[C@@H](C(C)(C)C)CN[C@H]2NCn1nncc1Br: 1.8
- CN[C@]12CCC[C@H]1[C@@H](C(C)(C)C)CN[C@@H]2NCn1nncc1Br: 0.0
- CN[C@]12CCC[C@H]1[C@H](C(C)(C)C)CN[C@H]2NCn1nncc1Br: 1.9

### C15H23N3O2S (±0.3 kcal/mol)

- CC(C)[C@H]1CC[C@H](/C=N\O)CC[C@H]1C(=O)Cc1ncns1: 4.3
- CC(C)[C@H]1CC[C@@H](/C=N/O)CC[C@@H]1C(=O)Cc1ncns1: 2.1
- CC(C)[C@H]1CC[C@H](/C=N/O)CC[C@@H]1C(=O)Cc1ncns1: 0.0
- CC(C)[C@H]1CC[C@H](/C=N\O)CC[C@@H]1C(=O)Cc1ncns1: 1.5